Electron affinities of radicals, calculated (isolated molecules, 298.15 K, ±2 kJ/mol)

radical,anion,electron affinity (kJ/mol)
CCCN(C)C=CB([O])O,CCCN(C)C=CB([O-])O,269.4
CCCN(C)C=Cc1ccc([NH])cc1,CCCN(C)C=Cc1ccc([NH-])cc1,141.2
CCN(C)C=CC[NH],CCN(C)C=CC[NH-],72.4